## Computed enthalpies of homolysis (isolated molecules, 298.15 K, machine-learned potential, ±0.5 kcal/mol)

### CC(=O)Oc1c[nH]c([N+](=O)[O-])n1

bond	radicals formed	enthalpy of homolysis (kcal/mol)
C-N	CC(=O)Oc1c[nH][c]n1 + O=[N+][O-]	74.0
C-O	C[C]=O + [O]c1c[nH]c([N+](=O)[O-])n1	74.4
N-H	CC(=O)OC1=C[N]C([N+](=O)[O-])=N1 + [H]	96.4
C-C	[CH3] + O=[C]Oc1c[nH]c([N+](=O)[O-])n1	96.6
C-H	[CH2]C(=O)Oc1c[nH]c([N+](=O)[O-])n1 + [H]	98.2
C-O	CC([O])=O + O=[N+]([O-])c1n[c]c[nH]1	106.0
C-H	CC(=O)Oc1[c][nH]c([N+](=O)[O-])n1 + [H]	121.9

### CC(=O)Oc1c[nH]cn1

bond	radicals formed	enthalpy of homolysis (kcal/mol)
C-O	C[C]=O + [O]c1c[nH]cn1	71.8
N-H	CC(=O)OC1=C[N]C=N1 + [H]	92.5
C-C	[CH3] + O=[C]Oc1c[nH]cn1	94.9
C-H	[CH2]C(=O)Oc1c[nH]cn1 + [H]	98.0
C-O	CC([O])=O + [c]1c[nH]cn1	105.5
C-H	CC(=O)Oc1c[nH][c]n1 + [H]	117.6
C-H	CC(=O)Oc1[c][nH]cn1 + [H]	121.8